Distorted molecules: computed positions (Å) and forces (kJ/mol/Å, ±0.9); atoms in the order of the SMILES, hydrogens last

[SiH3]c1cccc(/C=C\C2CC2)c1:

Energy above the relaxed shape: 875.0 kJ/mol

26
positions, forces
Si -3.120 3.255 -0.700 -21.9 104.8 -37.7
C -1.776 2.304 -0.008 278.8 -360.2 392.6
C -1.075 2.573 1.353 -301.7 -639.4 -819.1
C -0.205 1.556 1.740 -7.7 1579.6 880.1
C 0.158 0.555 1.262 204.1 -1608.4 -915.2
C -0.703 0.037 -0.015 278.3 -279.0 286.8
C -0.751 -1.457 -0.379 928.1 9.0 117.9
C 0.523 -2.444 -0.455 -584.0 840.4 148.8
C 1.811 -1.854 -0.294 385.6 386.8 58.3
C 2.800 -2.465 0.669 -667.8 -772.3 -548.7
C 3.018 -2.590 -0.807 206.7 129.8 -369.0
C -1.555 0.871 -0.587 -380.5 369.1 84.9
H -4.252 3.658 0.122 -5.3 15.8 55.4
H -2.459 4.395 -1.293 -5.6 78.1 -27.5
H -3.704 2.488 -1.740 -43.8 -69.3 -93.2
H -1.146 3.520 1.460 12.0 585.8 242.4
H 0.588 2.058 2.449 -157.4 -128.2 -8.4
H 0.842 -0.224 1.706 -52.2 125.5 -72.8
H -1.646 -1.827 -0.511 -426.0 -199.1 -99.0
H 0.242 -3.266 -0.950 -24.2 -334.7 -136.2
H 2.220 -0.741 -0.278 -263.9 -162.2 -41.8
H 3.418 -2.034 1.206 520.7 400.5 478.7
H 2.316 -3.433 0.942 99.4 82.3 97.2
H 2.614 -3.332 -1.579 133.0 8.5 179.5
H 3.975 -1.925 -1.319 -294.6 -175.7 147.2
H -2.495 0.541 -1.147 189.8 12.6 -1.5

C=CCCC(=O)C(=O)CF:

Energy above the relaxed shape: 33.3 kJ/mol

19
positions, forces
C -1.038 -0.597 -1.991 191.7 -54.4 -154.3
C -1.603 0.040 -1.028 -172.0 172.7 245.3
C -1.066 1.350 -0.456 -280.5 -137.9 161.9
C -0.783 1.196 1.069 111.9 -7.2 -59.5
C 0.087 -0.026 1.320 34.3 195.4 -94.6
O -0.183 -0.941 2.030 -50.8 -125.2 92.8
C 1.438 -0.041 0.616 155.9 47.5 -112.4
O 1.958 0.954 0.110 -100.6 -146.7 91.9
C 2.123 -1.424 0.593 13.1 51.1 -39.2
F 3.332 -1.363 -0.076 -52.2 9.4 21.5
H -0.121 -0.253 -2.434 23.5 25.9 -14.2
H -1.372 -1.516 -2.347 -70.9 -127.0 -50.4
H -2.538 -0.374 -0.581 79.5 46.2 -23.0
H -0.238 1.686 -0.963 188.8 58.4 -109.6
H -1.852 2.105 -0.527 7.2 5.2 -13.1
H -0.213 2.097 1.378 -46.6 -52.3 12.3
H -1.678 1.030 1.645 -33.5 27.3 14.8
H 1.481 -2.160 0.104 -3.9 14.1 -6.0
H 2.299 -1.766 1.601 5.2 -2.9 35.7

N#CNC(=O)NO:

Energy above the relaxed shape: 21.9 kJ/mol

10
positions, forces
N 0.050 1.109 3.127 0.5 -0.3 -2.8
C 0.120 0.823 2.008 -0.6 -1.2 1.8
N 0.230 0.520 0.704 0.7 0.8 4.0
C -0.336 -0.639 0.196 -11.2 -23.4 13.1
O -0.923 -1.456 0.850 0.1 -3.9 10.8
N -0.093 -0.819 -1.166 -48.2 -32.0 46.7
O 0.128 0.389 -1.824 352.9 -38.2 -219.2
H 0.570 1.214 0.060 -1.7 -0.2 1.1
H -0.875 -1.284 -1.607 -3.2 -14.1 12.2
H 1.043 0.163 -2.304 -289.2 112.4 132.3

CC(=O)NC[C@H](C#N)CC#N:

Energy above the relaxed shape: 562.1 kJ/mol

20
positions, forces
C 1.681 2.736 -0.735 416.8 312.5 118.9
C 0.822 1.882 0.027 -225.8 -337.2 721.1
O 0.878 1.853 1.396 -56.5 22.1 -639.1
N -0.017 0.926 -0.609 481.9 635.4 -669.7
C -0.993 0.135 -0.166 534.7 66.1 1139.5
C -0.079 -1.089 0.405 -602.1 -285.4 -362.4
C 0.472 -1.818 -0.728 310.7 -164.4 -420.5
N 1.065 -2.306 -1.662 -254.0 184.5 365.6
C -0.956 -2.079 1.126 -59.2 -206.6 604.5
C -2.168 -2.427 0.390 -536.0 -394.4 -588.5
N -3.029 -2.884 -0.445 584.9 344.4 597.3
H 1.542 2.823 -1.762 -59.2 -34.5 -179.2
H 2.845 2.477 -0.595 -257.6 17.8 -10.5
H 1.682 3.868 -0.376 -38.7 -239.1 -26.7
H 0.164 0.988 -1.720 -83.0 -33.1 335.4
H -1.305 0.603 0.928 -34.6 -101.0 -288.8
H -1.558 -0.282 -0.786 -517.9 -240.0 -494.2
H 0.640 -0.866 0.996 449.7 237.1 366.2
H -1.341 -1.700 2.320 91.5 -29.5 -346.7
H -0.374 -3.095 1.653 -145.6 245.3 -222.1

N#CC/C=N\C(=O)CCl:

Energy above the relaxed shape: 671.4 kJ/mol

14
positions, forces
N -3.395 -0.805 -1.021 1019.6 326.7 -73.9
C -2.129 -0.297 -1.091 -1349.9 -367.6 74.8
C -1.215 0.742 -0.992 275.1 -830.0 292.3
C 0.130 -0.424 -1.425 150.9 824.7 1075.4
N 1.165 -0.240 -0.729 -3.4 -223.4 138.1
C 1.263 0.409 0.548 259.7 711.1 -270.3
O 1.668 1.701 0.402 -203.6 -607.5 134.2
C 1.231 -0.234 1.911 250.3 -310.5 -177.5
Cl -0.239 -1.209 2.006 -159.8 50.0 86.1
H -1.158 1.418 -1.636 16.1 561.9 -499.3
H -0.923 0.851 -0.014 22.8 118.3 202.2
H -0.142 -0.739 -2.226 -157.2 -450.2 -939.9
H 1.822 -1.305 1.711 8.5 329.3 83.3
H 1.657 0.458 2.734 -129.1 -132.7 -125.4

N#Cc1cc(-c2ccc(Cl)cc2)[nH]n1:

Energy above the relaxed shape: 368.8 kJ/mol

20
positions, forces
N -0.229 -5.524 -0.708 -0.4 -1215.4 -289.2
C -0.274 -4.473 -0.498 28.3 1037.6 285.8
C -0.041 -3.202 0.002 105.3 273.7 305.8
C -0.254 -1.971 -0.625 -9.4 -330.2 -87.3
C 0.098 -1.019 0.183 3.4 316.3 322.3
C -0.032 0.412 0.094 244.0 164.2 -538.2
C -0.210 1.301 1.112 -74.3 -154.9 489.5
C -0.263 2.617 1.085 -113.5 585.3 -522.0
C -0.192 3.228 -0.398 -64.2 107.3 920.5
Cl -0.103 4.854 -0.682 -43.4 211.2 12.1
C 0.141 2.440 -1.308 224.0 -521.2 -821.7
C 0.338 1.043 -1.230 -265.2 -264.6 329.8
N 0.450 -1.565 1.358 -106.5 -479.4 -334.0
N 0.462 -2.973 1.294 -99.0 120.0 -153.9
H -0.621 -1.899 -1.557 -118.1 46.8 -289.1
H -0.367 0.981 2.181 10.4 -52.9 -111.4
H -0.621 3.445 1.753 72.0 -163.3 14.7
H 0.284 2.819 -2.344 -3.2 3.1 78.0
H 0.361 0.278 -2.060 50.2 154.9 61.5
H 0.806 -1.107 2.090 159.8 161.3 326.7

Clc1ccc(CO/C=C/c2ccncc2)cc1:

Energy above the relaxed shape: 53.0 kJ/mol

29
positions, forces
Cl -5.212 -0.638 1.024 33.4 21.1 -28.5
C -3.849 -0.057 0.060 -224.0 -91.6 161.8
C -3.264 -0.921 -0.784 112.9 -201.4 -205.0
C -2.172 -0.485 -1.538 3.0 39.7 14.8
C -1.693 0.817 -1.377 20.6 -47.8 -16.4
C -0.530 1.340 -2.178 -17.6 -122.5 87.6
O 0.419 0.356 -2.474 56.9 -107.0 -29.0
C 1.187 -0.150 -1.470 55.8 15.2 -108.4
C 1.173 0.200 -0.187 -117.7 64.0 -103.2
C 2.049 -0.328 0.783 161.4 -55.1 59.3
C 1.747 -0.302 2.111 -138.0 4.4 247.3
C 2.606 -0.846 3.108 -176.3 129.5 -119.9
N 3.750 -1.353 2.821 233.8 -137.9 -102.4
C 4.112 -1.417 1.504 -122.0 98.9 14.7
C 3.304 -0.869 0.485 149.4 -112.8 49.8
C -2.314 1.630 -0.461 -25.0 108.7 -12.0
C -3.431 1.211 0.231 9.3 189.5 130.7
H -3.624 -1.954 -0.944 12.6 79.2 34.6
H -1.673 -1.128 -2.239 -0.9 -26.8 -9.3
H -0.020 2.114 -1.679 34.1 123.8 82.7
H -0.857 1.692 -3.109 -45.9 48.3 -131.7
H 1.944 -0.822 -1.895 -52.9 14.3 26.7
H 0.424 0.893 0.139 -28.5 15.3 26.8
H 0.770 0.096 2.469 76.4 -22.9 -44.2
H 2.334 -0.812 4.142 -24.1 6.7 40.0
H 5.081 -1.861 1.298 -17.4 9.6 -5.4
H 3.706 -0.912 -0.519 -18.6 8.8 -5.8
H -1.999 2.661 -0.354 16.8 -4.4 12.0
H -3.920 1.865 0.980 32.7 -46.3 -67.7

Cc1cc([SiH3])n[nH]1:

Energy above the relaxed shape: 72.9 kJ/mol

15
positions, forces
C 1.676 0.802 -1.801 -32.4 -214.2 -238.7
C 0.733 0.152 -0.865 178.6 7.1 -38.8
C 0.013 0.696 0.121 -260.9 303.5 138.6
C -0.788 -0.324 0.682 228.0 -135.8 2.2
Si -1.847 -0.275 2.132 -170.1 -166.0 81.2
N -0.357 -1.550 0.263 92.0 197.6 -189.3
N 0.613 -1.172 -0.733 -142.1 -256.8 70.7
H 2.686 0.416 -1.709 15.0 9.9 19.8
H 1.666 1.844 -1.792 -3.1 157.1 55.3
H 1.371 0.554 -2.875 32.3 14.2 120.8
H -0.132 1.795 0.404 44.2 -172.1 -76.0
H -2.132 1.062 2.566 0.3 80.4 17.2
H -1.322 -1.079 3.311 -14.9 41.5 -61.5
H -3.169 -0.901 1.672 64.7 33.3 47.4
H 0.988 -1.943 -1.305 -31.5 100.5 51.0